**Enthalpies of isomers, calculated (isolated molecules, 298.15 K)**

C13H14N4O4S2 (±0.014 eV):

isomer	ΔH relative to the lowest isomer listed (eV)
C=C[C@@]1(OCc2nnns2)OC[C@H](CC(=O)c2ccsn2)CO1	0.000
C=C[C@@]1(OCc2nnns2)OC[C@@H](CC(=O)c2ccsn2)CO1	0.035

C13H13NOS (±0.03 eV):

isomer	ΔH relative to the lowest isomer listed (eV)
Nc1ccc(/C=C\OCc2cccs2)cc1	1.767
O=C(CCc1ccsc1)Nc1ccccc1	0.386
CSc1ccc2cccc(NC(C)=O)c2c1	0.000
CC(=O)Cc1ccc(-c2ccc(N)cc2)s1	0.613
CC(=O)Nc1ccc(-c2ccc(C)cc2)s1	0.254

C12H10BrF3 (±0.03 eV):

isomer	ΔH relative to the lowest isomer listed (eV)
FC(F)(F)c1ccc([C@H]2CCC=C2Br)cc1	0.000
CC#C[C@H](Br)Cc1ccc(C(F)(F)F)cc1	1.123

C9H5Cl2N5O (±0.012 eV):

isomer	ΔH relative to the lowest isomer listed (eV)
C=Cc1nc2c(Cl)nnnc2c(/C=N\O)c1Cl	0.024
C=Cc1nc2c(Cl)nnnc2c(/C=N/O)c1Cl	0.000

C8H8ClN (±0.009 eV):

isomer	ΔH relative to the lowest isomer listed (eV)
N#C/C=C/C=C/C=C\CCl	0.069
N#C/C=C/C=C\C=C/CCl	0.147
N#C/C=C/C=C\C=C\CCl	0.071
N#C/C=C/C=C/C=C/CCl	0.000

C9H14OS (±0.009 eV):

isomer	ΔH relative to the lowest isomer listed (eV)
C=C[C@H]1C[C@@H](C(C)=O)[C@@H](C)S1	0.027
C=C[C@H]1C[C@@H](C(C)=O)[C@H](C)S1	0.000
C=C[C@H]1C[C@H](C(C)=O)[C@H](C)S1	0.060
C=C[C@H]1C[C@H](C(C)=O)[C@@H](C)S1	0.011

C12H15N5O3S (±0.04 eV):

isomer	ΔH relative to the lowest isomer listed (eV)
CC(C)(C)c1cnnnc1S(=O)(=O)c1cc(NO)ccn1	4.412
Nc1ncsc1CN[C@H](CCO)OC(=O)c1ccnnc1	1.101
CC(=O)Nc1nccc(/N=N/[C@H]2C[C@H](C(=O)O)CCS2)n1	0.000
NS(=O)(=O)[C@H](CO)Cc1cncnc1Cc1cccnn1	1.041
COC(=O)c1nc(Oc2ncncc2C(C)(C)CN)ns1	0.333
C=CO[C@H](/C=N/C1CC1)c1snnc1N(/C=N\O)C(C)=O	4.746

C7H10FNS (±0.009 eV):

isomer	ΔH relative to the lowest isomer listed (eV)
CS[C@H]1[C@H](F)CC[C@H]1C#N	0.000
CS[C@H]1[C@@H](F)CC[C@@H]1C#N	0.049
CS[C@H]1[C@@H](C#N)CC[C@H]1F	0.165
CS[C@@H]1[C@@H](C#N)CC[C@H]1F	0.009